**Tautomeric equilibria (computed, isolated molecules, 298.15 K, machine-learned potential, ±1.7 kJ/mol)**

{"tautomer_a": "ON=CC1CSCN1", "tautomer_b": "O=NCC1CSCN1", "delta_h_a_to_b_kj_per_mol": 63.5, "delta_g_a_to_b_kj_per_mol": 62.0}
{"tautomer_a": "ON=CCC1CCCN1", "tautomer_b": "O=NCCC1CCCN1", "delta_h_a_to_b_kj_per_mol": 64.2, "delta_g_a_to_b_kj_per_mol": 62.7}
{"tautomer_a": "ON=CCc1nnon1", "tautomer_b": "O=NCCc1nnon1", "delta_h_a_to_b_kj_per_mol": 60.8, "delta_g_a_to_b_kj_per_mol": 59.9}
{"tautomer_a": "ON=CCc1nnsn1", "tautomer_b": "O=NCCc1nnsn1", "delta_h_a_to_b_kj_per_mol": 61.8, "delta_g_a_to_b_kj_per_mol": 60.7}